## Bond dissociation enthalpies, calculated (gas phase, 298.15 K, machine-learned potential, ±0.5 kcal/mol)

### O=C(O)c1ccnc(-c2ccccc2)n1

bond	radicals formed	bond dissociation enthalpy (kcal/mol)
C-C	O=[C]O + [c]1ccnc(-c2ccccc2)n1	99.5
C-H	O=C(O)c1c[c]nc(-c2ccccc2)n1 + hydrogen atom, [H]	107.2
O-H	[O]C(=O)c1ccnc(-c2ccccc2)n1 + hydrogen atom, [H]	112.7
C-O	O=[C]c1ccnc(-c2ccccc2)n1 + hydroxyl radical, [OH]	112.7
C-H	O=C(O)c1ccnc(-c2c[c]ccc2)n1 + hydrogen atom, [H]	113.0
C-H	O=C(O)c1ccnc(-c2cc[c]cc2)n1 + hydrogen atom, [H]	113.0
C-H	O=C(O)c1ccnc(-c2[c]cccc2)n1 + hydrogen atom, [H]	113.1
C-H	O=C(O)c1[c]cnc(-c2ccccc2)n1 + hydrogen atom, [H]	117.5
C-C	O=C(O)c1ccn[c]n1 + phenyl radical, [c]1ccccc1	118.7

### CC(C)C1CCC(C#N)CC1

bond	radicals formed	bond dissociation enthalpy (kcal/mol)
C-C	isopropyl radical, C[CH]C + N#CC1CC[CH]CC1	85.8
C-C	methyl radical, [CH3] + C[CH]C1CCC(C#N)CC1	87.1
C-H	CC(C)C1CC[C](C#N)CC1 + hydrogen atom, [H]	90.7
C-H	C[C](C)C1CCC(C#N)CC1 + hydrogen atom, [H]	96.4
C-H	CC(C)[C]1CCC(C#N)CC1 + hydrogen atom, [H]	97.0
C-H	CC(C)C1[CH]CC(C#N)CC1 + hydrogen atom, [H]	98.9
C-H	CC(C)C1C[CH]C(C#N)CC1 + hydrogen atom, [H]	100.1
C-H	[CH2]C(C)C1CCC(C#N)CC1 + hydrogen atom, [H]	101.2
C-C	CC(C)C1CC[CH]CC1 + [C]#N	120.9

### CSC1CCCC(C#N)O1

bond	radicals formed	bond dissociation enthalpy (kcal/mol)
C-S	C[S] + N#CC1CCC[CH]O1	72.7
C-S	methyl radical, [CH3] + N#CC1CCCC([S])O1	75.5
C-H	CSC1CCC[C](C#N)O1 + hydrogen atom, [H]	88.0
C-H	CS[C]1CCCC(C#N)O1 + hydrogen atom, [H]	92.6
C-H	[CH2]SC1CCCC(C#N)O1 + hydrogen atom, [H]	94.9
C-H	CSC1[CH]CCC(C#N)O1 + hydrogen atom, [H]	99.2
C-H	CSC1C[CH]CC(C#N)O1 + hydrogen atom, [H]	99.3
C-H	CSC1CC[CH]C(C#N)O1 + hydrogen atom, [H]	101.4
C-C	CSC1CCC[CH]O1 + [C]#N	115.2